Relaxed molecules, calculated positions (Å). Atoms in no particular order

21
C6H10O5
O 0.757 2.054 -1.860
O 1.424 -0.117 2.494
H -2.503 -1.413 -1.313
H 2.052 -2.241 2.035
C 0.387 1.442 0.446
H -2.963 -1.938 0.323
O -0.370 3.450 -0.524
C -0.063 -0.804 -0.617
C -2.137 -1.840 -0.374
C 0.937 0.062 0.131
H 1.820 0.157 -0.504
O 1.777 -1.892 1.179
O -1.178 -0.997 0.225
C 0.295 2.307 -0.776
H -1.716 -2.828 -0.579
C 1.383 -0.622 1.404
H -0.360 -0.301 -1.544
H -0.597 1.372 0.908
H -0.361 3.956 -1.346
H 0.390 -1.765 -0.875
H 1.024 1.955 1.167

Bonds of each atom but hydrogen, with their lengths:
O1: C14 1.205
O2: C16 1.202
C5: C10 1.519, C14 1.500, H18 1.089, H21 1.090
O7: C14 1.346, H19 0.965
C8: C10 1.520, O13 1.410, H17 1.096, H20 1.093
C9: H3 1.095, H6 1.085, O13 1.410, H15 1.093
C10: C5 1.519, C8 1.520, H11 1.092, C16 1.512
O12: H4 0.964, C16 1.349
O13: C8 1.410, C9 1.410
C14: O1 1.205, C5 1.500, O7 1.346
C16: O2 1.202, C10 1.512, O12 1.349

Double bonds: O1=C14, O2=C16

SMILES: COC[C@@H](CC(=O)O)C(=O)O

Atoms in the order of the SMILES: C9, O13, C8, C10, C5, C14, O1, O7, C16, O2, O12


27
C9H12N2O2S2
C 1.844 -1.197 1.437
H -0.167 -0.719 1.287
N 2.127 -0.530 0.293
C 0.423 2.133 -1.639
C 0.207 -1.307 4.450
H 3.110 -0.480 0.081
O -1.474 2.147 -2.992
H -3.218 1.041 -2.785
O -1.543 -2.178 2.724
H 0.511 3.190 -1.845
C 1.193 0.123 -0.555
H -0.191 -1.877 5.287
H 0.070 -1.650 -0.978
S 3.019 -1.991 2.309
C 0.157 -0.585 -1.148
C -2.576 1.462 -3.560
H -1.571 -0.513 -2.403
C -0.770 0.061 -1.963
C 1.321 1.490 -0.807
C -0.635 1.424 -2.212
H -0.323 -0.364 4.337
N 0.552 -1.158 1.850
H 2.126 2.044 -0.344
H -3.128 2.205 -4.125
H 1.281 -1.165 4.550
S -0.099 -2.278 2.980
H -2.243 0.669 -4.231

Bonds of each atom but hydrogen, with their lengths:
C1: N3 1.354, S14 1.665, N22 1.357
N3: C1 1.354, H6 1.007, C11 1.421
C4: H10 1.080, C19 1.383, C20 1.397
C5: H12 1.088, H21 1.088, H25 1.088, S26 1.788
O7: C16 1.416, C20 1.355
O9: S26 1.470
C11: N3 1.421, C15 1.388, C19 1.396
S14: C1 1.665
C15: C11 1.388, H13 1.082, C18 1.393
C16: O7 1.416, H8 1.091, H24 1.084, H27 1.091
C18: C15 1.393, H17 1.079, C20 1.392
C19: C4 1.383, C11 1.396, H23 1.081
C20: C4 1.397, O7 1.355, C18 1.392
N22: C1 1.357, H2 1.013, S26 1.719
S26: C5 1.788, O9 1.470, N22 1.719

Double bonds: C1=S14, O9=S26
Aromatic bonds: C4:C19, C4:C20, C11:C15, C11:C19, C15:C18, C18:C20

SMILES: COc1ccc(NC(=S)N[S@@](C)=O)cc1

Atoms in the order of the SMILES: C16, O7, C20, C4, C19, C11, N3, C1, S14, N22, S26, C5, O9, C15, C18


13
C5H7Cl
H 1.059 -1.692 2.649
H -0.834 0.131 -2.200
C -0.508 1.744 -0.766
Cl 0.690 2.686 -1.724
H -0.191 -1.712 -0.856
H -0.245 1.883 0.276
C 0.683 -1.757 1.640
C -0.504 0.319 -1.187
C -0.126 -0.720 -0.425
H 0.504 0.310 1.400
H -1.468 2.213 -0.959
H 0.568 -2.744 1.212
C 0.372 -0.660 0.939

Bonds of each atom but hydrogen, with their lengths:
C3: Cl4 1.800, H6 1.084, C8 1.486, H11 1.086
Cl4: C3 1.800
C7: H1 1.079, H12 1.082, C13 1.338
C8: H2 1.082, C3 1.486, C9 1.343
C9: H5 1.084, C8 1.343, C13 1.453
C13: C7 1.338, C9 1.453, H10 1.082

Double bonds: C7=C13, C8=C9

SMILES: C=C/C=C\CCl

Atoms in the order of the SMILES: C7, C13, C9, C8, C3, Cl4